**Bonds broken and formed (computed, isolated molecules, 298.15 K, bond dissociation enthalpies in kcal/mol, from a machine-learned potential, ±0.5 kcal/mol)**

COC(=O)C(N)CO + Cl -> COC(=O)C(N)CCl + O; broken C-O in COC(=O)C(N)CO 97.1, Cl-H in Cl 103.0; formed C-Cl in COC(=O)C(N)CCl 85.5, O-H in O 118.6; ΔH 200.1 - 204.1 = -4.0 kcal/mol